# Computed enthalpies of isomers of C14H17NO (isolated molecules, 298.15 K, machine-learned potential, ±0.3 kcal/mol)

isomer: ΔH relative to the lowest isomer listed (kcal/mol)
Nc1ccc([C@@H]2C=C[C@@H](CCO)C=C2)cc1: 0.6
Nc1ccc([C@@H]2C=C[C@H](CCO)C=C2)cc1: 0.0